Computed forces (±0.009 eV/Å), one bond to hydrogen stretched or pressed. Atoms in the order of the SMILES, hydrogens last

molecule	bond	relaxed length (Å)	length (Å)	force on H, away from its neighbour (eV/Å)	energy above the relaxed shape (eV)
COC[C@H](CC=O)OC(C)=O	C1–H13	1.095	1.423	-4.218	0.946
N/C=C\C=C/C=O	C5–H13	1.082	1.299	-4.187	0.555
CO[C@](O)(C[S@](C)=O)c1cccs1	O4–H17	0.975	0.896	4.673	0.166
C=CCOC(=O)CC#CC	C1–H11	1.080	0.950	6.735	0.386
C/N=C/C=C\[Si](C)(C)C	C8–H21	1.091	1.418	-4.493	0.997
CP(C)C(=N)CO	C1–H10	1.089	1.002	3.758	0.152